Geometry (computed, isolated molecules, Å, at the energy minimum)

28
C8H16BNO2
C 0.262 -1.399 -2.146
H 1.733 2.245 -1.922
H 0.987 -1.972 1.365
H 2.345 -1.483 -1.736
C 0.946 -0.896 1.187
H -2.438 -0.173 -0.569
H 1.790 -0.452 1.723
H -0.152 -2.274 -2.644
H -0.766 -1.818 -0.353
N 1.459 -1.696 -1.289
C -2.265 1.357 1.509
H -2.742 2.100 0.869
H -1.353 1.003 -1.311
C -0.394 -0.313 1.728
C -0.428 -0.911 -0.863
C -1.412 0.200 -0.577
H 3.111 0.601 0.567
O 2.817 1.160 -0.153
H -1.999 1.840 2.450
H -0.317 1.560 0.684
H -1.113 -1.125 1.863
H -0.237 0.119 2.718
C -1.046 0.755 0.826
H 0.433 -0.596 -2.863
O 1.160 1.493 -1.749
B 1.650 0.731 -0.728
C 0.971 -0.640 -0.313
H -3.001 0.581 1.725

Structure: C[C@H]1CC[C@@]2(B(O)O)NC[C@@H]2C1

23
C7H12O3S
C -0.150 -1.128 -2.289
H 1.534 -0.682 -3.539
O 0.637 -0.947 0.408
C -1.062 -0.522 -1.231
H -0.751 -1.467 -3.134
H 0.972 1.799 1.479
O -2.108 0.446 3.348
C 0.895 -0.161 -2.820
H 2.078 0.407 1.498
H -2.416 0.164 0.920
H -1.762 0.867 4.143
C -1.382 0.005 1.196
H 1.700 -0.188 -1.061
H -1.326 0.509 -1.485
C 1.557 1.134 2.108
H -2.008 -1.067 -1.176
C -0.484 -0.514 0.172
H 2.254 1.714 2.707
C -1.078 0.239 2.491
H 0.343 -2.009 -1.873
O 1.681 0.430 -1.801
S 0.473 0.311 3.289
H 0.404 0.659 -3.349

Structure: CS/C(O)=C\C(=O)CCCO

34
C15H18O
H 1.805 -2.438 1.960
H -1.534 0.483 0.408
C 1.258 -0.047 0.596
C 0.473 2.379 0.493
H -1.696 2.202 -4.438
H -1.592 0.802 2.140
H -0.035 3.138 1.090
C 0.509 -1.371 0.620
H 2.262 -2.532 0.265
H -3.034 3.010 -2.517
C -1.444 2.747 -1.103
H 0.797 1.172 2.231
C 0.060 1.850 -3.251
C -0.985 0.372 1.345
O 2.373 0.119 0.163
C -0.123 2.351 -0.889
H -0.323 -1.267 2.603
H 0.890 -4.495 2.834
H 0.283 -4.104 -0.140
C 0.386 1.037 1.223
H -1.504 -1.766 1.398
C 0.502 -4.709 1.847
H 1.526 2.658 0.434
H 0.654 1.506 -4.086
C 0.624 1.904 -1.981
C 1.410 -2.555 0.948
H 0.110 -1.489 -0.396
C -1.259 2.243 -3.451
C -2.010 2.695 -2.371
C -0.656 -1.108 1.574
H 1.652 1.602 -1.832
C 0.687 -3.859 0.837
H -2.031 3.105 -0.267
H -0.033 -5.638 1.712

Structure: C=CC[C@H]1CC[C@H](Cc2ccccc2)C1=O

18
C7H8N2O
C -2.155 0.050 -1.779
C -1.059 1.076 -1.809
C -0.199 0.137 0.278
N -0.163 1.026 -0.748
H 0.580 1.707 -0.770
H 1.893 -1.618 0.654
H -2.745 0.154 -0.869
O -0.924 1.908 -2.675
C 0.503 -0.225 1.531
C 1.865 -0.907 1.479
H -1.732 -0.954 -1.784
C 2.930 0.079 1.284
H -1.468 -1.625 1.031
H 2.060 -1.454 2.401
H 0.386 0.424 2.398
C -0.714 -0.872 0.917
N 3.725 0.901 1.112
H -2.783 0.195 -2.651

Structure: CC(=O)NC1=C[C@H]1CC#N

19
C6H9ClO3
O -1.546 1.100 0.095
O 2.342 1.077 -1.451
H -1.025 -1.714 1.290
C -0.992 0.023 0.071
H 0.413 1.604 -1.733
C 0.457 -0.069 -0.430
H -1.603 -1.968 -0.327
C 1.057 1.227 -0.938
Cl -3.802 -2.572 1.471
C -3.054 -1.031 0.974
H 3.317 1.832 0.212
H 4.285 0.889 -0.941
H -3.671 -0.613 0.185
O 1.037 -1.127 -0.404
H 3.171 0.054 0.158
H 1.014 1.966 -0.127
C 3.325 0.953 -0.439
H -3.088 -0.365 1.830
C -1.636 -1.264 0.506

Structure: COCC(=O)C(=O)CCCl

36
C14H22
H 1.472 3.196 -0.658
H 0.321 -0.104 -1.604
H 0.510 3.948 1.133
C -0.054 0.097 -0.596
H 1.805 1.721 -1.555
C 0.423 -4.913 -0.717
H -0.572 1.977 -2.419
C 1.564 -2.795 -0.855
H -1.093 -0.241 -0.593
H 1.787 -0.453 0.394
H -1.213 3.992 0.752
H 0.337 -5.952 -1.003
C -1.808 1.403 1.454
H 2.104 1.784 0.185
H -0.682 3.667 2.395
H 0.359 -0.622 1.402
H -1.839 0.318 1.373
H 0.299 1.539 1.740
H -2.600 1.811 0.825
C 1.454 -4.130 -1.226
C -0.447 1.981 1.071
C 0.740 -0.763 0.390
C -0.377 -3.016 0.533
H -2.044 1.665 2.485
H 2.174 -4.561 -1.908
C -0.909 2.260 -1.421
C -0.451 3.484 1.345
H -1.943 1.932 -1.318
C 0.652 -2.220 0.029
C -0.003 1.618 -0.369
H -0.886 3.348 -1.362
H -1.090 -2.585 1.226
C -0.493 -4.351 0.164
H -1.296 -4.953 0.568
C 1.428 2.109 -0.607
H 2.370 -2.190 -1.252

Structure: CC(C)C(C)(C)CCc1ccccc1